## Reaction thermochemistry (computed, isolated molecules, 298.15 K, machine-learned potential, ±0.8 kcal/mol)

reaction: type; reaction enthalpy (kcal/mol)
- CC(=O)N1CCN(N)CC1Cl + hydrogen chloride (Cl) → CC(=O)N1CCN(N)CC1 + chlorine (ClCl): reverse of the chlorination of a saturated carbon; 31.0
- ethane (CC) + NN1CCN(C=O)CC1 → CC(=O)N1CCN(N)CC1 + methane (C): reverse of the exchange of groups with methane; -6.6
- ethane (CC) + O=CN1CCN(O)CC1 → CC(=O)N1CCN(O)CC1 + methane (C): reverse of the exchange of groups with methane; -6.6
- CC(=O)N1CCN(O)C(Cl)C1 + hydrogen chloride (Cl) → CC(=O)N1CCN(O)CC1 + chlorine (ClCl): reverse of the chlorination of a saturated carbon; 33.9
- CC(=O)N1CCN(S(=O)(=O)CCl)CC1 + hydrogen chloride (Cl) → CC(=O)N1CCN(S(C)(=O)=O)CC1 + chlorine (ClCl): reverse of the chlorination of a saturated carbon; 22.9
- ethane (CC) + CS(=O)(=O)N1CCN(C=O)CC1 → CC(=O)N1CCN(S(C)(=O)=O)CC1 + methane (C): reverse of the exchange of groups with methane; -6.7
- CC(=O)N1CCN(c2cccc([N+](=O)[O-])c2)CC1 + water (O) → CC(=O)N1CCN(c2ccccc2)CC1 + nitric acid (O[N+](=O)[O-]): reverse of the nitration of the aromatic ring with nitric acid; 28.1
- CC(=O)N1CCN(c2ccc([N+](=O)[O-])cc2)CC1 + water (O) → CC(=O)N1CCN(c2ccccc2)CC1 + nitric acid (O[N+](=O)[O-]): reverse of the nitration of the aromatic ring with nitric acid; 30.4
- ethane (CC) + O=CNN1CCN(Br)CC1 → CC(=O)NN1CCN(Br)CC1 + methane (C): reverse of the exchange of groups with methane; -9.5
- CC(=O)NN1CCN(Br)CC1Cl + hydrogen chloride (Cl) → CC(=O)NN1CCN(Br)CC1 + chlorine (ClCl): reverse of the chlorination of a saturated carbon; 29.7
- ethane (CC) + CC(=O)NN1CCN(C(C)C)CC1 → CC(=O)NN1CCN(C(C)(C)C)CC1 + methane (C): reverse of the exchange of groups with methane; -3.7
- acetic acid (CC(=O)O) + CC(C)(C)N1CCN(N)CC1 → CC(=O)NN1CCN(C(C)(C)C)CC1 + water (O): reverse of the hydrolysis of the C(=O)-N bond; -4.2
- ethane (CC) + CCN1CCN(NC(C)=O)CC1 → CC(=O)NN1CCN(C(C)C)CC1 + methane (C): reverse of the exchange of groups with methane; -3.5
- CC(=O)NN1CCN(C(C)C)CC1Cl + hydrogen chloride (Cl) → CC(=O)NN1CCN(C(C)C)CC1 + chlorine (ClCl): reverse of the chlorination of a saturated carbon; 31.2
- ethane (CC) + O=CNN1CCN(C(F)(F)F)CC1 → CC(=O)NN1CCN(C(F)(F)F)CC1 + methane (C): reverse of the exchange of groups with methane; -8.8
- acetic acid (CC(=O)O) + NN1CCN(C(F)(F)F)CC1 → CC(=O)NN1CCN(C(F)(F)F)CC1 + water (O): reverse of the hydrolysis of the C(=O)-N bond; -3.2